Reaction energies (computed, isolated molecules, 298.15 K, ±0.6 kcal/mol)

| reaction | ΔH (kcal/mol) |
| --- | --- |
| CC(=O)NCN=CCS + ClCl = O=C(CCl)NCN=CCS + Cl | -26.5 |
| CC(=O)NCN=CCS + ClCl = CC(=O)NCN=CC(S)Cl + Cl | -25.7 |
| CC(=O)NCN=CCS + C = CC + O=CNCN=CCS | 9.0 |
| CC(=O)NCN=CCS + [H][H] = CC(=O)NCNCCS | -21.0 |
| NC(=O)CCCON=O + O = NC(=O)CCCO + O=NO | 4.9 |
| NC(=O)CCCON=O + C = CCC(N)=O + CCON=O | 3.7 |
| NC(=O)CCCON=O + ClCl = NC(=O)C(Cl)CCON=O + Cl | -28.1 |
| NC(=O)CCCON=O + ClCl = NC(=O)CC(Cl)CON=O + Cl | -29.7 |
| Cc1nnon1 + ClCl = ClCc1nnon1 + Cl | -22.3 |
| CS(=O)(=O)C1CC1=O + NO = CS(=O)(=O)C1CC1=NO + O | -12.8 |
| CS(=O)(=O)C1CC1=O + CN = CN=C1CC1S(C)(=O)=O + O | -7.3 |
| CS(=O)(=O)C1CC1=O + ClCl = CS(=O)(=O)C1(Cl)CC1=O + Cl | -23.7 |
| CS(=O)(=O)C1CC1=O + O = CS(=O)(=O)C1CC1(O)O | -18.8 |
| COCc1ccn[nH]1 + ClCl = ClCOCc1ccn[nH]1 + Cl | -32.1 |
| COCc1ccn[nH]1 + O[N+](=O)[O-] = COCc1[nH]ncc1[N+](=O)[O-] + O | -30.6 |
| COCc1ccn[nH]1 + C = COC + Cc1ccn[nH]1 | 4.4 |
| COCc1ccn[nH]1 + ClCl = COCc1cc(Cl)n[nH]1 + Cl | -27.7 |
| CCC(C)CC(N)=O + O = CCC(C)CC(=O)O + N | 0.5 |
| CCC(C)CC(N)=O + C = CC + CCCCC(N)=O | 3.8 |
| CCC(C)CC(N)=O + ClCl = CCC(CCl)CC(N)=O + Cl | -30.1 |
| CCC(C)CC(N)=O + ClCl = CCC(C)C(Cl)C(N)=O + Cl | -30.5 |
| C#Cc1ncco1 + O[N+](=O)[O-] = C#Cc1nc([N+](=O)[O-])co1 + O | -23.7 |
| C#Cc1ncco1 + [H][H] = C=Cc1ncco1 | -46.3 |
| C#Cc1ncco1 + ClCl = C#Cc1ncc(Cl)o1 + Cl | -25.0 |
| C#Cc1ncco1 + O[N+](=O)[O-] = C#Cc1ncc([N+](=O)[O-])o1 + O | -21.5 |
| CC(C)CCCCCl + C = CCC(C)C + CCCCl | 2.8 |
| CC(C)CCCCCl + ClCl = CC(C)CCC(Cl)CCl + Cl | -31.0 |
| CC(C)CCCCCl = C=CCCC(C)C + Cl | 14.7 |
| CC(C)CCCCCl + O = CC(C)CCCCO + Cl | 6.8 |
| O=C(O)CCCCCS + C = CC(=O)O + CCCCCS | 2.5 |
| O=C(O)CCCCCS + ClCl = O=C(O)CCCCC(S)Cl + Cl | -28.9 |
| O=C(O)CCCCCS + CN = CNC(=O)CCCCCS + O | -6.3 |
| O=C(O)CCCCCS + CO = COC(=O)CCCCCS + O | -6.1 |
| C=CC(C)CCN(C)C + Br = CC(Br)C(C)CCN(C)C | -19.0 |
| C=CC(C)CCN(C)C + Cl = CC(Cl)C(C)CCN(C)C | -16.6 |
| C=CC(C)CCN(C)C + ClCl = C=CC(C)CCN(C)CCl + Cl | -34.9 |
| C=CC(C)CCN(C)C + Cl = CC(CCCl)CCN(C)C | -14.0 |
| O=[N+]([O-])c1ccnnn1 + ClCl = O=[N+]([O-])c1cc(Cl)nnn1 + Cl | -27.5 |
| O=[N+]([O-])c1ccnnn1 + O[N+](=O)[O-] = O=[N+]([O-])c1cc([N+](=O)[O-])nnn1 + O | -20.2 |
| O=[N+]([O-])c1ccnnn1 + ClCl = O=[N+]([O-])c1nnncc1Cl + Cl | -23.0 |
| O=[N+]([O-])c1ccnnn1 + O[N+](=O)[O-] = O=[N+]([O-])c1cnnnc1[N+](=O)[O-] + O | -15.2 |
| CCc1cscc1O + O[N+](=O)[O-] = CCc1csc([N+](=O)[O-])c1O + O | -33.9 |
| CCc1cscc1O + ClCl = CCc1c(O)csc1Cl + Cl | -26.3 |
| CCc1cscc1O + O[N+](=O)[O-] = CCc1c(O)csc1[N+](=O)[O-] + O | -26.8 |
| CCc1cscc1O + ClCl = Oc1cscc1CCCl + Cl | -29.0 |